**Computed bond dissociation enthalpy by substituent (isolated molecules, 298.15 K, machine-learned potential, ±3 kJ/mol)**

substituent	molecule	product	bond dissociation enthalpy (kJ/mol)
vinyl	C=CC(NC(=O)c1ccccc1)C(=O)O	C=CC(NC(=O)c1[c]cccc1)C(=O)O + [H]	464.3
ethynyl	C#CC(NC(=O)c1ccccc1)C(=O)O	C#CC(NC(=O)c1[c]cccc1)C(=O)O + [H]	465.5
formyl	O=CC(NC(=O)c1ccccc1)C(=O)O	O=CC(NC(=O)c1[c]cccc1)C(=O)O + [H]	466.6
methoxycarbonyl	COC(=O)C(NC(=O)c1ccccc1)C(=O)O	COC(=O)C(NC(=O)c1[c]cccc1)C(=O)O + [H]	466.9
nitro	O=C(NC(C(=O)O)[N+](=O)[O-])c1ccccc1	O=C(NC(C(=O)O)[N+](=O)[O-])c1[c]cccc1 + [H]	468.2

substituent	molecule	product	bond dissociation enthalpy (kJ/mol)
vinyl	C=CCPCO	[CH2]C=C + OC[PH]	249.4
dimethylphosphino	CP(C)CPCO	[CH2]P(C)C + OC[PH]	296.1
dihydroxyboryl	OCPCB(O)O	OC[PH] + [CH2]B(O)O	302.8
H	CPCO	[CH3] + OC[PH]	310.8
aminomethyl	NCCPCO	[CH2]CN + OC[PH]	320.9

substituent	molecule	product	bond dissociation enthalpy (kJ/mol)
chloromethyl	O=[N+]([O-])c1cccc(CCCl)c1	O=[N+]([O-])c1[c]c(CCCl)ccc1 + [H]	482.0
aminomethyl	NCCc1cccc([N+](=O)[O-])c1	NCCc1[c]c([N+](=O)[O-])ccc1 + [H]	482.1
cyanomethyl	N#CCCc1cccc([N+](=O)[O-])c1	N#CCCc1[c]c([N+](=O)[O-])ccc1 + [H]	482.4
phenoxy	O=[N+]([O-])c1cccc(COc2ccccc2)c1	O=[N+]([O-])c1[c]c(COc2ccccc2)ccc1 + [H]	482.8
hydroxy	O=[N+]([O-])c1cccc(CO)c1	O=[N+]([O-])c1[c]c(CO)ccc1 + [H]	483.0